Calculated geometry (isolated molecules, Å, at the energy minimum)

Fc1ccc(Oc2ccccc2)cc1, C12H9FO

Rotational constants (GHz): 2.157, 0.331, 0.311

23
C12H9FO
C -1.185 0.355 0.542
C 3.391 -1.479 -0.265
H 3.375 0.401 -1.300
H 1.176 1.094 -0.408
C -1.873 1.382 1.172
C 0.917 -0.708 0.730
H -2.658 0.501 -2.510
H -0.921 -0.784 -1.257
H -1.642 1.616 2.201
H -3.398 2.895 0.942
C -2.425 0.735 -1.482
C 1.459 -1.929 1.109
C 1.603 0.141 -0.132
C 2.699 -2.310 0.610
O -0.287 -0.362 1.301
F -4.038 2.441 -1.517
H 3.120 -3.261 0.903
H 0.904 -2.561 1.788
H 4.352 -1.779 -0.656
C -1.459 0.022 -0.780
C -3.102 1.755 -0.839
C 2.839 -0.256 -0.629
C -2.847 2.091 0.478

O=C(O)/C=C/C=C/C=C\F, C7H7FO2

Rotational constants (GHz): 5.468, 0.361, 0.338

17
C7H7FO2
C -0.384 -1.206 -1.718
C 0.079 -0.273 0.507
H 0.944 1.663 4.590
O -0.700 0.066 -3.715
H -0.977 -1.947 -4.720
O -0.815 -2.172 -3.796
C 0.542 0.685 2.719
H 0.258 1.790 0.873
H 0.573 -0.296 3.172
F 0.736 2.983 3.076
C -0.178 -0.156 -0.907
H -0.369 -2.224 -1.354
C 0.751 1.723 3.531
H 0.105 -1.271 0.932
C -0.642 -0.998 -3.151
C 0.285 0.796 1.302
H -0.207 0.838 -1.341

C[Si](C)(C)c1cnc([Si](C)(C)C)c(C[C@H](O)NO)c1, C13H26N2O2Si2

Rotational constants (GHz): 0.389, 0.191, 0.143

45
C13H26N2O2Si2
H -1.439 1.403 -1.014
H -1.366 4.712 3.308
H 1.674 -1.006 -2.123
H 0.748 -3.032 2.971
H -3.927 3.902 1.685
Si 1.166 -2.730 0.564
C 0.590 -3.642 2.084
C 0.795 -0.648 -2.666
C -1.113 4.316 0.078
H 3.573 -3.264 0.804
H -1.569 5.293 0.247
H -1.231 3.058 3.893
H 3.352 -1.836 -0.209
C -0.392 -0.378 -0.485
C -0.830 1.450 1.055
Si -1.585 3.123 1.435
H -0.189 -4.096 -1.023
H 1.420 -4.755 -0.772
H 1.134 -4.581 2.201
H -1.445 3.960 -0.898
N 0.752 -1.382 -3.914
C -0.139 0.696 2.007
C -3.444 2.943 1.494
H -3.742 2.250 2.283
H -0.638 -2.007 -1.868
C 2.990 -2.349 0.683
H -1.307 -0.469 -2.412
H 0.138 3.820 3.080
H -0.474 -3.876 2.019
C -0.937 0.873 -0.211
C 0.864 -3.827 -0.923
O 0.878 0.748 -2.855
C -0.473 -0.933 -1.881
H 0.003 1.079 3.012
N 0.391 -0.506 1.780
H 3.181 -1.705 1.542
H 1.674 0.911 -3.369
H -0.014 -1.001 -4.464
H -3.828 2.556 0.550
H -0.032 4.449 0.032
H 2.361 -1.815 -4.820
C 0.269 -1.057 0.551
C -0.949 3.730 3.082
O 1.918 -0.980 -4.660
H 1.193 -3.396 -1.869

O=C(O)[C@H]1CCCC[C@H](C(=O)O)[C@](/C=N/O)(C(=O)O)O1, C11H15NO8

Rotational constants (GHz): 0.405, 0.306, 0.289

35
C11H15NO8
C -1.499 0.484 -0.050
H -0.524 0.941 -2.623
O 0.521 2.038 2.038
C 1.400 0.333 0.565
O -0.607 -0.219 -0.894
H -1.988 -2.137 2.121
C 1.336 -1.340 -1.283
H -2.885 0.018 1.500
H 2.366 2.366 -0.305
C 1.227 1.041 -1.891
H -0.088 -1.509 3.186
O -3.352 1.937 -0.221
C -2.412 1.310 -0.932
H 1.453 -1.673 1.316
C 1.120 -0.698 1.676
O 2.324 1.550 -1.863
H 1.806 -0.433 2.482
H -0.605 0.087 2.720
O 1.930 2.720 0.492
O 0.355 1.313 -2.834
O 2.477 -2.725 -2.542
H 0.992 -2.227 -0.763
H -0.926 -2.193 0.739
O -2.319 1.393 -2.131
C -2.286 -0.529 0.772
H -3.884 2.449 -0.844
H 3.052 -2.639 -3.306
H -0.980 1.166 0.623
C 0.793 -0.000 -0.831
H -2.974 -1.065 0.114
H 2.472 0.259 0.360
C -0.264 -0.867 2.321
C 1.217 1.770 1.091
N 2.120 -1.407 -2.280
C -1.365 -1.517 1.475

O=C(O)[C@H]1CCCC[C@H](C(=O)O)[C@@](/C=N\O)(C(=O)O)O1, C11H15NO8

Rotational constants (GHz): 0.508, 0.317, 0.245

35
C11H15NO8
H -3.987 1.279 -2.162
H 1.808 -2.658 0.406
N 0.885 2.544 1.237
C 1.628 -1.834 -0.288
O -3.344 0.605 -1.903
C -2.397 1.236 -1.192
C -1.800 0.723 1.634
C 0.428 -2.207 -1.149
O 1.170 1.752 2.364
C 1.477 -0.543 0.533
O -2.409 2.425 -0.996
O -1.403 1.001 2.873
H -0.441 -2.326 -0.501
O 1.904 -1.042 2.865
H 1.829 2.270 2.834
C 0.037 2.000 0.455
H 0.930 -1.242 -3.005
C -0.676 0.658 0.564
H -0.684 0.645 -2.826
H -0.750 -1.705 -2.848
C 2.443 -0.637 1.707
H 0.617 0.741 -1.687
H -0.221 2.621 -0.391
C -1.306 0.274 -0.785
H -1.789 -0.689 -0.635
H 0.943 -1.038 2.754
H -0.450 1.198 2.892
O 0.149 -0.404 1.044
H 1.763 0.334 -0.041
H 2.531 -1.733 -0.891
O 3.619 -0.444 1.580
O -2.945 0.497 1.364
C 0.092 -1.272 -2.305
C -0.276 0.167 -1.935
H 0.625 -3.195 -1.568

O=C(O)[C@H]1CCCC[C@@H](C(=O)O)[C@](/C=N/O)(C(=O)O)O1, C11H15NO8

Rotational constants (GHz): 0.481, 0.298, 0.252

35
C11H15NO8
H 1.188 2.281 1.478
O -0.174 1.824 3.262
C 2.127 1.340 -0.198
H 2.695 0.532 0.275
C 0.398 -2.521 -1.603
H 1.251 -1.277 -0.141
H 2.757 1.421 -2.256
O 1.499 -3.288 -1.729
H -2.818 0.383 -0.757
H 1.376 -0.518 -3.077
O -0.530 -2.338 1.242
O -0.386 -0.335 -0.999
O -1.443 0.005 2.991
O -2.627 -1.814 0.653
H -3.476 3.208 0.853
C -0.934 -0.150 0.305
H 1.032 1.596 -2.029
C 1.906 1.041 -1.688
C 0.772 -1.136 -1.110
H -2.752 -2.741 0.896
C -2.141 0.701 0.028
O -0.709 -2.904 -1.857
H 1.195 -4.153 -2.031
C -1.330 -1.547 0.817
H 2.769 2.219 -0.136
C 1.739 -0.433 -2.051
N -2.314 1.769 0.691
O -3.470 2.434 0.286
C 0.877 1.667 0.634
H -1.754 0.311 3.851
H 0.198 2.282 0.043
H 0.798 -0.296 1.529
H 2.695 -0.955 -2.001
C 0.098 0.498 1.249
C -0.512 0.894 2.584